**Calculated enthalpies of isomers (isolated molecules, 298.15 K, ±0.4 kcal/mol)**

C4H8BrFOS

{"isomer": "C[S@](=O)[C@H](Br)CCF", "relative_enthalpy_kcal_per_mol": 0.0}
{"isomer": "C[S@](=O)C[C@@H](Br)CF", "relative_enthalpy_kcal_per_mol": 0.1}

C8H9NO2

{"isomer": "CC(=O)Nc1ccccc1O", "relative_enthalpy_kcal_per_mol": 0.0}
{"isomer": "NCc1ccccc1C(=O)O", "relative_enthalpy_kcal_per_mol": 1.5}
{"isomer": "COc1ccccc1C(N)=O", "relative_enthalpy_kcal_per_mol": 10.4}